Calculated forces (±0.009 eV/Å), one bond to hydrogen stretched or pressed. Atoms in the order of the SMILES, hydrogens last

molecule	bond	relaxed length (Å)	length (Å)	force on H, away from its neighbour (eV/Å)	energy above the relaxed shape (eV)
C#CCc1ccc(B(O)O)cc1	C5–H16	1.08	0.99	3.89	0.16